Calculated enthalpies of isomers of C7H7F3O3 (isolated molecules, 298.15 K, ±0.6 kcal/mol):

isomer: relative enthalpy (kcal/mol)
O=C(O)CC(=O)/C=C/CC(F)(F)F: 0.0
C=CCC(=O)OC(=O)CC(F)(F)F: 6.2
C=C(C)C(=O)CC(=O)OC(F)(F)F: 8.1
O=C(O)C/C=C/C=C\OC(F)(F)F: 12.8
O=C(O)[C@@H]1C[C@@H]1/C=C\OC(F)(F)F: 19.9
O=C(O)CC1=C[C@@H](OC(F)(F)F)C1: 20.7
C#CC[C@@H](OC(C)=O)OC(F)(F)F: 32.5
O=C(C[C@@H]1CO1)C(=O)CC(F)(F)F: 38.0
O=C(/C=C/OC(F)(F)F)C[C@@H]1CO1: 47.3
C=C(C=O)CO/C=C/OC(F)(F)F: 49.0
C#CC[C@@H](O)C(=O)COC(F)(F)F: 49.8
C=C[C@@H](C=O)O/C=C/OC(F)(F)F: 54.6